Reaction enthalpies from bond strengths (calculated, gas phase, 298.15 K, bond dissociation enthalpies in kJ/mol, machine-learned potential, ±2 kJ/mol)

CC(=O)C(C)(C)CC#N + OO (hydrogen peroxide) → CO (methanol) + CC(C)(CC#N)C(=O)O
Broken: C-C in CC(=O)C(C)(C)CC#N 352, O-O in OO (hydrogen peroxide) 210
Formed: C-O in CO (methanol) 384, C-O in CC(C)(CC#N)C(=O)O 456
ΔH = 562 - 840 = -278 kJ/mol

CC(=O)C(C)(C)CCO + OO (hydrogen peroxide) → CO (methanol) + CC(C)(CCO)C(=O)O
Broken: C-C in CC(=O)C(C)(C)CCO 352, O-O in OO (hydrogen peroxide) 210
Formed: C-O in CO (methanol) 384, C-O in CC(C)(CCO)C(=O)O 456
ΔH = 562 - 840 = -278 kJ/mol

CC(=O)C(C)(C)CF + BrBr (bromine) → FCBr + CC(=O)C(C)(C)Br
Broken: C-C in CC(=O)C(C)(C)CF 332, Br-Br in BrBr (bromine) 192
Formed: C-Br in FCBr 292, C-Br in CC(=O)C(C)(C)Br 251
ΔH = 524 - 543 = -19 kJ/mol

CC(=O)C(C)(C)CO + N (ammonia) → NCO + CC(=O)C(C)C
Broken: C-C in CC(=O)C(C)(C)CO 321, N-H in N (ammonia) 449
Formed: C-N in NCO 369, C-H in CC(=O)C(C)C 368
ΔH = 770 - 737 = 33 kJ/mol